Reaction enthalpies from bond strengths, computed (gas phase, 298.15 K, bond dissociation enthalpies in kJ/mol, ±2 kJ/mol)

NC(=O)CC(=S)C(=O)O + chlorine, ClCl -> NC(=O)Cl + O=C(O)C(=S)CCl
Broken: C-C in NC(=O)CC(=S)C(=O)O 285.9, Cl-Cl in chlorine, ClCl 242.0
Formed: C-Cl in NC(=O)Cl 353.2, C-Cl in O=C(O)C(=S)CCl 253.8
ΔH = 527.9 - 607.0 = -79.1 kJ/mol

NC(=O)CC=S + water, O -> O=C(O)CC=S + ammonia, N
Broken: C-N in NC(=O)CC=S 414.1, O-H in water, O 496.4
Formed: C-O in O=C(O)CC=S 455.6, N-H in ammonia, N 448.6
ΔH = 910.5 - 904.2 = 6.3 kJ/mol

NC(=S)COc1ccccc1 + hydrogen, [H][H] -> NC(=S)CO + benzene, c1ccccc1
Broken: O-C in NC(=S)COc1ccccc1 421.1, H-H in hydrogen, [H][H] 435.4
Formed: O-H in NC(=S)CO 435.6, C-H in benzene, c1ccccc1 471.0
ΔH = 856.5 - 906.6 = -50.1 kJ/mol

NC(=S)Cc1ccc(C(F)(F)F)cc1 + methane, C -> methylamine, CN + FC(F)(F)c1ccc(CC=S)cc1
Broken: N-C in NC(=S)Cc1ccc(C(F)(F)F)cc1 417.2, C-H in methane, C 438.0
Formed: N-C in methylamine, CN 352.4, C-H in FC(F)(F)c1ccc(CC=S)cc1 387.0
ΔH = 855.2 - 739.4 = 115.8 kJ/mol